Reaction enthalpies from bond strengths, calculated (gas phase, 298.15 K, bond dissociation enthalpies in kJ/mol, from a machine-learned potential, ±2 kJ/mol)

OCCNCBr + CCl -> C + OC(Cl)CNCBr; broken H-C in OCCNCBr 404.8, C-Cl in CCl 349.7; formed H-C in C 438.0, C-Cl in OC(Cl)CNCBr 362.0; ΔH 754.5 - 800.0 = -45.5 kJ/mol

O=C1C=CC=CC1C(F)F + S -> FC(F)S + O=C1C=CC=CC1; broken C-C in O=C1C=CC=CC1C(F)F 262.5, S-H in S 380.5; formed C-S in FC(F)S 316.5, C-H in O=C1C=CC=CC1 290.9; ΔH 643.0 - 607.4 = 35.6 kJ/mol